Vibrations, calculated (isolated molecules, harmonic)

O=C(O)Cc1cc(Cc2ccccc2)[nH]n1, C12H12N2O2:

Frequencies (harmonic, cm-1): 15, 21, 34, 52, 73, 137, 183, 233, 243, 322, 347, 386, 410, 411, 487, 538, 556, 596, 628, 653, 665, 687, 708, 716, 778, 783, 805, 828, 835, 863, 885, 934, 940, 959, 991, 1010, 1019, 1020, 1043, 1050, 1100, 1144, 1174, 1184, 1199, 1200, 1229, 1234, 1281, 1285, 1307, 1334, 1345, 1364, 1436, 1454, 1464, 1485, 1489, 1511, 1516, 1534, 1606, 1633, 1654, 1830, 3049, 3049, 3096, 3139, 3171, 3175, 3190, 3200, 3211, 3264, 3512, 3655
Zero-point energy: 6.109 eV
Entropy at 298.15 K (vibrations below 60 cm^-1 counted as 60): 493.8 J/(mol K)
Rotational constants (GHz): 1.425, 0.221, 0.209

CC(=O)O[C@@H]1C=C([N+](=O)[O-])C1, C6H7NO4:

Frequencies (harmonic, cm-1): 49, 53, 63, 75, 123, 188, 206, 285, 353, 393, 454, 516, 558, 611, 644, 726, 814, 831, 887, 915, 961, 997, 1002, 1038, 1074, 1085, 1140, 1195, 1212, 1214, 1272, 1314, 1376, 1402, 1415, 1481, 1483, 1488, 1587, 1667, 1806, 3068, 3096, 3108, 3143, 3160, 3185, 3256
Zero-point energy: 3.594 eV
Entropy at 298.15 K (vibrations below 60 cm^-1 counted as 60): 436.5 J/(mol K)
Rotational constants (GHz): 3.432, 0.498, 0.469

C#CCC(=O)CC(=O)C(=C)C, C9H10O2:

Frequencies (harmonic, cm-1): 22, 44, 60, 86, 148, 165, 175, 240, 315, 322, 331, 363, 448, 466, 513, 538, 592, 616, 643, 664, 720, 792, 802, 937, 943, 953, 967, 989, 1015, 1072, 1097, 1165, 1214, 1258, 1306, 1310, 1385, 1419, 1444, 1446, 1453, 1480, 1499, 1684, 1728, 1782, 2178, 3051, 3062, 3064, 3119, 3120, 3122, 3142, 3157, 3246, 3462
Zero-point energy: 4.484 eV
Entropy at 298.15 K (vibrations below 60 cm^-1 counted as 60): 455.9 J/(mol K)
Rotational constants (GHz): 1.573, 0.773, 0.660